## Electron affinities of radicals (calculated, gas phase, 298.15 K, ±0.02 eV)

| radical | anion | electron affinity (eV) |
| --- | --- | --- |
| N#C[C]1CCCC(C(F)(F)F)N1 | N#C[C-]1CCCC(C(F)(F)F)N1 | 1.288 |
| [NH]Nc1nc2nnsc2c(N)c1P(CC#CN)CC(N)=O | [NH-]Nc1nc2nnsc2c(N)c1P(CC#CN)CC(N)=O | 1.408 |
| CC(=O)CNC(=O)[C](N)CO | CC(=O)CNC(=O)[C-](N)CO | 1.617 |
| N#Cc1cccc(N[CH]C(=O)O)c1 | N#Cc1cccc(N[CH-]C(=O)O)c1 | 1.874 |
| N#CC1CCCC(C(F)(F)F)[N]1 | N#CC1CCCC(C(F)(F)F)[N-]1 | 2.112 |
| CC(=O)[CH]NC(=O)C(N)CO | CC(=O)[CH-]NC(=O)C(N)CO | 2.134 |
| CC(=O)CNC(=O)C([NH])CO | CC(=O)CNC(=O)C([NH-])CO | 2.266 |
| NC#CCP(CC(N)=O)c1c([N]N)nc2nnsc2c1N | NC#CCP(CC(N)=O)c1c([N-]N)nc2nnsc2c1N | 2.286 |
| CSc1ccncc1C[O] | CSc1ccncc1C[O-] | 2.331 |
| [CH2]C(=O)CNC(=O)C(N)CO | [CH2-]C(=O)CNC(=O)C(N)CO | 2.508 |
| NC#CCP([CH]C(N)=O)c1c(NN)nc2nnsc2c1N | NC#CCP([CH-]C(N)=O)c1c(NN)nc2nnsc2c1N | 2.788 |
| N#Cc1cccc([N]CC(=O)O)c1 | N#Cc1cccc([N-]CC(=O)O)c1 | 3.157 |
| NCC[SiH2][O] | NCC[SiH2][O-] | 3.386 |
| CC(=O)C[N]C(=O)C(N)CO | CC(=O)C[N-]C(=O)C(N)CO | 3.538 |
| [NH]c1c(P(CC#CN)CC(N)=O)c(NN)nc2nnsc12 | [NH-]c1c(P(CC#CN)CC(N)=O)c(NN)nc2nnsc12 | 3.579 |
| [NH]C(=O)CP(CC#CN)c1c(NN)nc2nnsc2c1N | [NH-]C(=O)CP(CC#CN)c1c(NN)nc2nnsc2c1N | 3.957 |